Reaction enthalpies from bond strengths, calculated (gas phase, 298.15 K, bond dissociation enthalpies in kJ/mol, ±2 kJ/mol)

N#CCOP(=O)(O)O + methane, C → methyl phosphate, COP(=O)(O)O + acetonitrile, CC#N
Broken: O-C in N#CCOP(=O)(O)O 333.1, C-H in methane, C 438.0
Formed: O-C in methyl phosphate, COP(=O)(O)O 381.5, C-H in acetonitrile, CC#N 403.1
ΔH = 771.1 - 784.6 = -13.5 kJ/mol